**Calculated bond dissociation enthalpies (gas phase, 298.15 K, from a machine-learned potential, ±2 kJ/mol)**

CC(C)C1CCCCC1N:

bond	radicals formed	bond dissociation enthalpy (kJ/mol)
C-C	isopropyl radical, C[CH]C + NC1[CH]CCCC1	357.7
C-N	CC(C)C1[CH]CCCC1 + amino radical, [NH2]	358.6
C-C	methyl radical, [CH3] + C[CH]C1CCCCC1N	363.1
C-H	CC(C)C1CCCC[C]1N + hydrogen atom, [H]	380.6
C-H	C[C](C)C1CCCCC1N + hydrogen atom, [H]	397.4
C-H	CC(C)[C]1CCCCC1N + hydrogen atom, [H]	407.8
C-H	CC(C)C1[CH]CCCC1N + hydrogen atom, [H]	412.1
C-H	CC(C)C1CC[CH]CC1N + hydrogen atom, [H]	414.0
C-H	CC(C)C1C[CH]CCC1N + hydrogen atom, [H]	414.5
C-H	CC(C)C1CCC[CH]C1N + hydrogen atom, [H]	417.4
N-H	CC(C)C1CCCCC1[NH] + hydrogen atom, [H]	417.7
C-H	[CH2]C(C)C1CCCCC1N + hydrogen atom, [H]	422.6

N#CC(O)C(=O)OCC1CC1:

bond	radicals formed	bond dissociation enthalpy (kJ/mol)
C-C	N#C[CH]O + O=[C]OCC1CC1	327.3
C-H	N#C[C](O)C(=O)OCC1CC1 + hydrogen atom, [H]	342.4
C-O	N#C[CH]C(=O)OCC1CC1 + hydroxyl radical, [OH]	347.0
C-O	N#CC(O)C([O])=O + [CH2]C1CC1	391.4
C-H	N#CC(O)C(=O)O[CH]C1CC1 + hydrogen atom, [H]	406.9
C-C	[C]#N + O=C([CH]O)OCC1CC1	414.5
C-C	[CH2]OC(=O)C(O)C#N + [CH]1CC1	422.4
C-O	N#CC(O)[C]=O + [O]CC1CC1	434.0
C-H	N#CC(O)C(=O)OC[C]1CC1 + hydrogen atom, [H]	451.5
C-H	N#CC(O)C(=O)OCC1[CH]C1 + hydrogen atom, [H]	459.0
O-H	N#CC([O])C(=O)OCC1CC1 + hydrogen atom, [H]	470.8